## Vibrations (computed, gas phase, harmonic)

### CC(C)(C)c1ccc([Si](C)(C)C)cc1, C13H22Si

Frequencies (harmonic, cm-1): 12, 48, 54, 92, 122, 155, 170, 174, 183, 186, 193, 221, 227, 262, 273, 284, 312, 335, 341, 354, 402, 410, 423, 463, 561, 574, 643, 646, 675, 701, 701, 740, 750, 769, 778, 837, 859, 861, 863, 864, 874, 946, 956, 961, 973, 990, 1037, 1048, 1054, 1117, 1136, 1164, 1223, 1240, 1246, 1286, 1287, 1294, 1299, 1312, 1343, 1398, 1400, 1422, 1429, 1457, 1459, 1461, 1469, 1470, 1478, 1487, 1490, 1494, 1508, 1513, 1525, 1542, 1591, 1648, 3026, 3026, 3027, 3028, 3029, 3033, 3103, 3104, 3107, 3108, 3110, 3110, 3110, 3112, 3114, 3114, 3115, 3117, 3148, 3163, 3183, 3205
Zero-point energy: 824 kJ/mol
Entropy at 298.15 K (vibrations below 60 cm^-1 counted as 60): 551.3 J/(mol K)
Rotational constants (GHz): 1.429, 0.272, 0.260

### CC(C)c1ccc(-c2ccco2)cc1, C13H14O

Frequencies (harmonic, cm-1): 27, 40, 62, 114, 143, 209, 233, 258, 260, 277, 367, 405, 415, 437, 500, 552, 605, 614, 647, 678, 743, 751, 773, 812, 846, 857, 878, 900, 914, 920, 932, 969, 973, 986, 1029, 1036, 1061, 1078, 1111, 1131, 1140, 1179, 1192, 1205, 1248, 1254, 1308, 1314, 1333, 1351, 1382, 1402, 1414, 1422, 1455, 1492, 1497, 1509, 1513, 1526, 1559, 1610, 1636, 1667, 3031, 3032, 3034, 3104, 3109, 3116, 3118, 3170, 3172, 3191, 3207, 3259, 3270, 3294
Zero-point energy: 618 kJ/mol
Entropy at 298.15 K (vibrations below 60 cm^-1 counted as 60): 464.9 J/(mol K)
Rotational constants (GHz): 2.467, 0.301, 0.285

### CC(C)c1ccc(C#N)cc1, C10H11N

Frequencies (harmonic, cm-1): 37, 75, 131, 171, 220, 234, 264, 291, 322, 407, 419, 496, 507, 553, 572, 653, 672, 748, 808, 854, 855, 914, 934, 975, 975, 991, 1040, 1075, 1128, 1140, 1179, 1200, 1224, 1247, 1307, 1330, 1351, 1382, 1404, 1423, 1448, 1493, 1498, 1510, 1514, 1548, 1612, 1660, 2280, 3035, 3036, 3040, 3109, 3114, 3119, 3121, 3181, 3184, 3207, 3208
Zero-point energy: 481 kJ/mol
Entropy at 298.15 K (vibrations below 60 cm^-1 counted as 60): 418.2 J/(mol K)
Rotational constants (GHz): 3.313, 0.551, 0.525

### CC(C)c1ccc(C(C)C)cc1, C12H18

Frequencies (harmonic, cm-1): 32, 43, 77, 148, 153, 233, 236, 242, 257, 265, 282, 290, 334, 413, 432, 456, 507, 542, 580, 647, 686, 760, 795, 849, 851, 913, 916, 932, 932, 964, 972, 973, 985, 1037, 1061, 1088, 1123, 1140, 1141, 1177, 1181, 1204, 1245, 1248, 1305, 1324, 1351, 1352, 1372, 1387, 1402, 1402, 1420, 1421, 1456, 1492, 1493, 1497, 1497, 1509, 1509, 1512, 1515, 1554, 1620, 1663, 3030, 3031, 3032, 3032, 3034, 3034, 3103, 3103, 3108, 3109, 3114, 3115, 3117, 3117, 3160, 3163, 3177, 3181
Zero-point energy: 707 kJ/mol
Entropy at 298.15 K (vibrations below 60 cm^-1 counted as 60): 458.6 J/(mol K)
Rotational constants (GHz): 2.281, 0.436, 0.434

### CC(C)c1ccc(C(F)F)cc1, C10H12F2

Frequencies (harmonic, cm-1): 22, 40, 74, 145, 178, 227, 235, 260, 280, 334, 388, 411, 453, 491, 539, 549, 628, 646, 718, 773, 831, 856, 900, 914, 933, 974, 976, 991, 1039, 1074, 1106, 1110, 1139, 1141, 1179, 1205, 1246, 1261, 1311, 1330, 1351, 1380, 1395, 1403, 1406, 1422, 1453, 1493, 1498, 1510, 1514, 1558, 1625, 1667, 3033, 3034, 3036, 3084, 3106, 3112, 3117, 3119, 3175, 3178, 3205, 3206
Zero-point energy: 520 kJ/mol
Entropy at 298.15 K (vibrations below 60 cm^-1 counted as 60): 444.3 J/(mol K)
Rotational constants (GHz): 2.466, 0.429, 0.401

### CCc1ccc(-c2ccc(C(F)(F)F)cc2)cc1, C15H13F3

Frequencies (harmonic, cm-1): 8, 32, 36, 66, 72, 103, 156, 184, 206, 222, 265, 307, 360, 392, 408, 412, 418, 442, 454, 520, 558, 586, 601, 612, 641, 653, 712, 742, 764, 783, 793, 815, 840, 853, 856, 873, 969, 980, 986, 986, 994, 1024, 1038, 1048, 1071, 1094, 1094, 1130, 1137, 1175, 1202, 1205, 1210, 1239, 1273, 1299, 1318, 1328, 1344, 1350, 1359, 1365, 1414, 1427, 1456, 1495, 1505, 1514, 1541, 1572, 1607, 1629, 1663, 1667, 3039, 3042, 3083, 3119, 3120, 3167, 3171, 3187, 3189, 3192, 3193, 3210, 3212
Zero-point energy: 636 kJ/mol
Entropy at 298.15 K (vibrations below 60 cm^-1 counted as 60): 529.1 J/(mol K)
Rotational constants (GHz): 1.721, 0.138, 0.134